**Reaction thermochemistry (computed, isolated molecules, 298.15 K, ±1.7 to 4 kJ/mol)**

reaction	type	ΔH (kJ/mol)	Gibbs energy of reaction (kJ/mol)
C#Cc1cccc2cc(CCl)[nH]c12 + Cl = C#Cc1cccc2cc(C)[nH]c12 + ClCl	reverse of the chlorination of a saturated carbon	111.3	108.6
C#Cc1ccc([N+](=O)[O-])c2cc(C)[nH]c12 + O = C#Cc1cccc2cc(C)[nH]c12 + O[N+](=O)[O-]	reverse of the nitration of the aromatic ring with nitric acid	130.9	124.8
C=Cc1cccc2cc(C)[nH]c12 = C#Cc1cccc2cc(C)[nH]c12 + [H][H]	reverse of the hydrogenation of the C#C bond to C=C	163.5	125.5
CN(C)C(Cl)Cc1cccc(-c2ccccc2)c1 + Cl = CN(C)CCc1cccc(-c2ccccc2)c1 + ClCl	reverse of the chlorination of a saturated carbon	151.7	147.7
CN(C)CCc1ccc(Cl)c(-c2ccccc2)c1 + Cl = CN(C)CCc1cccc(-c2ccccc2)c1 + ClCl	reverse of the chlorination of the aromatic ring	116.3	113.0
CN(C)CCc1cc(-c2ccccc2)ccc1[N+](=O)[O-] + O = CN(C)CCc1cccc(-c2ccccc2)c1 + O[N+](=O)[O-]	reverse of the nitration of the aromatic ring with nitric acid	125.3	115.4
CCc1cccc(-c2ccccc2)c1 + CN(C)C = CN(C)CCc1cccc(-c2ccccc2)c1 + C	reverse of the exchange of groups with methane	-15.7	-7.7
NC(=O)C1(Cl)CCCC(N)N1 + Cl = NC(=O)C1CCCC(N)N1 + ClCl	reverse of the chlorination of a saturated carbon	127.9	124.1
N + NC1CCCC(C(=O)O)N1 = NC(=O)C1CCCC(N)N1 + O	reverse of the hydrolysis of the C(=O)-N bond	-14.5	-15.9
CC1CCCC(N)N1 + NC=O = NC(=O)C1CCCC(N)N1 + C	reverse of the exchange of groups with methane	-36.5	-26.8
NC(=O)C1NC(N)CCC1Cl + Cl = NC(=O)C1CCCC(N)N1 + ClCl	reverse of the chlorination of a saturated carbon	131.7	127.8
CC(=O)NC(Br)C(Br)CCl = CC(=O)NC=CCCl + BrBr	reverse of the addition of bromine to the C=C bond	104.4	54.2
CC(=O)O + NC=CCCl = CC(=O)NC=CCCl + O	reverse of the hydrolysis of the C(=O)-N bond	-11.5	-7.3
CC(=O)NC=CCO + Cl = CC(=O)NC=CCCl + O	reverse of the exchange of chlorine for hydroxyl	-20.0	-23.3
CC(=O)NC(O)CCCl = CC(=O)NC=CCCl + O	reverse of the addition of water to the C=C bond	60.2	9.7
OC(S)C(F)Cl + Cl = OC(S)CF + ClCl	reverse of the chlorination of a saturated carbon	123.5	120.8
O=C(S)CF + [H][H] = OC(S)CF	reverse of the loss of hydrogen from the alcohol	-47.8	-11.4
OC(S)(Cl)CF + Cl = OC(S)CF + ClCl	reverse of the chlorination of a saturated carbon	129.8	125.7
CC(O)S + CF = OC(S)CF + C	reverse of the exchange of groups with methane	-15.4	-10.7
CC + Cc1cnccc1NC=O = CC(=O)Nc1ccncc1C + C	reverse of the exchange of groups with methane	-37.2	-36.7
CC(=O)Nc1ccncc1CCl + Cl = CC(=O)Nc1ccncc1C + ClCl	reverse of the chlorination of a saturated carbon	116.5	113.7
CC(=O)Nc1ccnc([N+](=O)[O-])c1C + O = CC(=O)Nc1ccncc1C + O[N+](=O)[O-]	reverse of the nitration of the aromatic ring with nitric acid	113.2	107.8
CC(=O)Nc1c(C)cncc1[N+](=O)[O-] + O = CC(=O)Nc1ccncc1C + O[N+](=O)[O-]	reverse of the nitration of the aromatic ring with nitric acid	110.6	102.5
Fc1onc(Br)c1Cl + Cl = Fc1cc(Br)no1 + ClCl	reverse of the chlorination of the aromatic ring	92.3	90.7
O=[N+]([O-])c1c(Br)noc1F + O = Fc1cc(Br)no1 + O[N+](=O)[O-]	reverse of the nitration of the aromatic ring with nitric acid	74.1	68.8
Fc1cc(Cl)no1 + Br = Fc1cc(Br)no1 + Cl	reverse of the exchange of bromine for chlorine	-4.0	-4.1
CSCC(Br)C(Br)S(C)(=O)=O = CSCC=CS(C)(=O)=O + BrBr	reverse of the addition of bromine to the C=C bond	104.7	53.6
CSCCC(O)S(C)(=O)=O = CSCC=CS(C)(=O)=O + O	reverse of the addition of water to the C=C bond	53.0	4.4
CSCC(O)CS(C)(=O)=O = CSCC=CS(C)(=O)=O + O	reverse of the addition of water to the C=C bond	60.9	11.7
CSCCCS(C)(=O)=O = CSCC=CS(C)(=O)=O + [H][H]	reverse of the hydrogenation of the C=C bond	128.1	91.1
CC#CC(=C=O)C(Cl)C(N)=O + Cl = CC#CC(=C=O)CC(N)=O + ClCl	reverse of the chlorination of a saturated carbon	111.1	108.6
CC=CC(=C=O)CC(N)=O = CC#CC(=C=O)CC(N)=O + [H][H]	reverse of the hydrogenation of the C#C bond to C=C	173.7	131.4
CC#CC(=C=O)CC + NC=O = CC#CC(=C=O)CC(N)=O + C	reverse of the exchange of groups with methane	-34.0	-23.3
CC#CC(=C=O)CC(=O)O + N = CC#CC(=C=O)CC(N)=O + O	reverse of the hydrolysis of the C(=O)-N bond	-11.9	-12.2
CN(C)c1ccc2c(C(C)(C)C)c[nH]c2c1[N+](=O)[O-] + O = CN(C)c1ccc2c(C(C)(C)C)c[nH]c2c1 + O[N+](=O)[O-]	reverse of the nitration of the aromatic ring with nitric acid	123.1	112.9
CN(C)c1ccc2c(C(C)(C)C)c(Cl)[nH]c2c1 + Cl = CN(C)c1ccc2c(C(C)(C)C)c[nH]c2c1 + ClCl	reverse of the chlorination of the aromatic ring	107.2	103.8
CN(C)c1ccc2c(C(C)(C)CCl)c[nH]c2c1 + Cl = CN(C)c1ccc2c(C(C)(C)C)c[nH]c2c1 + ClCl	reverse of the chlorination of a saturated carbon	122.6	119.8
CN(C)c1cc2[nH]cc(C(C)(C)C)c2cc1Cl + Cl = CN(C)c1ccc2c(C(C)(C)C)c[nH]c2c1 + ClCl	reverse of the chlorination of the aromatic ring	118.0	113.2
CS(=O)C(=O)C(O)CO = CS(=O)C(=O)C1CO1 + O	reverse of the opening of the epoxide with water	111.6	65.1
CC1CO1 + CS(=O)C=O = CS(=O)C(=O)C1CO1 + C	reverse of the exchange of groups with methane	-27.8	-16.7
O=C(C1CO1)S(=O)CCl + Cl = CS(=O)C(=O)C1CO1 + ClCl	reverse of the chlorination of a saturated carbon	101.6	100.5
CS(=O)C(=O)C1(Cl)CO1 + Cl = CS(=O)C(=O)C1CO1 + ClCl	reverse of the chlorination of a saturated carbon	108.7	107.8
CC(=O)OC(=O)C=CC(O)C(Cl)C(=O)O + Cl = CC(=O)OC(=O)C=CC(O)CC(=O)O + ClCl	reverse of the chlorination of a saturated carbon	97.0	97.2
CC(=O)OC(=O)CC(Br)C(O)CC(=O)O = CC(=O)OC(=O)C=CC(O)CC(=O)O + Br	reverse of the addition of hydrogen bromide to the C=C bond	69.4	25.4
CC(=O)OC(=O)C=CC(O)(Cl)CC(=O)O + Cl = CC(=O)OC(=O)C=CC(O)CC(=O)O + ClCl	reverse of the chlorination of a saturated carbon	138.4	136.5
CC(=O)OC(=O)C1CC=CCC1C(O)CC(=O)O = CC(=O)OC(=O)C=CC(O)CC(=O)O + C=CC=C	reverse of the Diels-Alder reaction with 1,3-butadiene	166.1	102.4